**Bond dissociation enthalpies (calculated, isolated molecules, 298.15 K, machine-learned potential, ±0.5 kcal/mol)**

C=CC(C)CSC:

| bond | radicals formed | bond dissociation enthalpy (kcal/mol) |
| --- | --- | --- |
| C-C | vinyl radical, [CH]=C + C[CH]CSC | 97.6 |
| C-C | C=C[CH]CSC + methyl radical, [CH3] | 73.1 |
| C-C | C=C[CH]C + [CH2]SC | 66.0 |
| C-S | [CH2]C(C)C=C + C[S] | 73.2 |
| C-S | C=CC(C)C[S] + methyl radical, [CH3] | 73.2 |
| C-H | [CH]=CC(C)CSC + hydrogen atom, [H] | 111.0 |
| C-H | C=[C]C(C)CSC + hydrogen atom, [H] | 108.0 |
| C-H | C=C[C](C)CSC + hydrogen atom, [H] | 81.5 |
| C-H | [CH2]C(C=C)CSC + hydrogen atom, [H] | 101.8 |
| C-H | C=CC(C)[CH]SC + hydrogen atom, [H] | 93.1 |
| C-H | [CH2]SCC(C)C=C + hydrogen atom, [H] | 93.2 |

C=CCC(C)C(C)(C)C:

| bond | radicals formed | bond dissociation enthalpy (kcal/mol) |
| --- | --- | --- |
| C-C | vinyl radical, [CH]=C + [CH2]C(C)C(C)(C)C | 99.7 |
| C-C | allyl radical, [CH2]C=C + C[CH]C(C)(C)C | 71.7 |
| C-C | C=CC[CH]C(C)(C)C + methyl radical, [CH3] | 87.2 |
| C-C | C=CC[CH]C + tert-butyl radical, C[C](C)C | 82.8 |
| C-C | C=CCC(C)[C](C)C + methyl radical, [CH3] | 85.5 |
| C-H | [CH]=CCC(C)C(C)(C)C + hydrogen atom, [H] | 111.1 |
| C-H | C=[C]CC(C)C(C)(C)C + hydrogen atom, [H] | 107.6 |
| C-H | C=C[CH]C(C)C(C)(C)C + hydrogen atom, [H] | 84.4 |
| C-H | C=CC[C](C)C(C)(C)C + hydrogen atom, [H] | 96.9 |
| C-H | [CH2]C(CC=C)C(C)(C)C + hydrogen atom, [H] | 101.0 |
| C-H | [CH2]C(C)(C)C(C)CC=C + hydrogen atom, [H] | 101.8 |

C=CCC(C)C(C)=O:

| bond | radicals formed | bond dissociation enthalpy (kcal/mol) |
| --- | --- | --- |
| C-C | vinyl radical, [CH]=C + [CH2]C(C)C(C)=O | 101.3 |
| C-C | allyl radical, [CH2]C=C + C[CH]C(C)=O | 65.3 |
| C-C | C=CC[CH]C(C)=O + methyl radical, [CH3] | 81.1 |
| C-C | C=CC[CH]C + acetyl radical, C[C]=O | 82.2 |
| C-C | C=CCC(C)[C]=O + methyl radical, [CH3] | 84.1 |
| C-H | [CH]=CCC(C)C(C)=O + hydrogen atom, [H] | 111.0 |
| C-H | C=[C]CC(C)C(C)=O + hydrogen atom, [H] | 107.8 |
| C-H | C=C[CH]C(C)C(C)=O + hydrogen atom, [H] | 85.8 |
| C-H | C=CC[C](C)C(C)=O + hydrogen atom, [H] | 88.4 |
| C-H | [CH2]C(CC=C)C(C)=O + hydrogen atom, [H] | 101.2 |
| C-H | [CH2]C(=O)C(C)CC=C + hydrogen atom, [H] | 96.1 |

C=CCC(C)C(C)C:

| bond | radicals formed | bond dissociation enthalpy (kcal/mol) |
| --- | --- | --- |
| C-C | vinyl radical, [CH]=C + [CH2]C(C)C(C)C | 100.2 |
| C-C | allyl radical, [CH2]C=C + C[CH]C(C)C | 72.4 |
| C-C | C=CC[CH]C(C)C + methyl radical, [CH3] | 87.7 |
| C-C | C=CC[CH]C + isopropyl radical, C[CH]C | 85.2 |
| C-C | C=CCC(C)[CH]C + methyl radical, [CH3] | 87.3 |
| C-H | [CH]=CCC(C)C(C)C + hydrogen atom, [H] | 111.1 |
| C-H | C=[C]CC(C)C(C)C + hydrogen atom, [H] | 107.6 |
| C-H | C=C[CH]C(C)C(C)C + hydrogen atom, [H] | 84.3 |
| C-H | C=CC[C](C)C(C)C + hydrogen atom, [H] | 97.0 |
| C-H | [CH2]C(CC=C)C(C)C + hydrogen atom, [H] | 101.1 |
| C-H | C=CCC(C)[C](C)C + hydrogen atom, [H] | 96.5 |
| C-H | [CH2]C(C)C(C)CC=C + hydrogen atom, [H] | 101.2 |

C=CCC(C)C(N)=O:

| bond | radicals formed | bond dissociation enthalpy (kcal/mol) |
| --- | --- | --- |
| C-C | vinyl radical, [CH]=C + [CH2]C(C)C(N)=O | 101.5 |
| C-C | allyl radical, [CH2]C=C + C[CH]C(N)=O | 68.4 |
| C-C | C=CC[CH]C(N)=O + methyl radical, [CH3] | 84.1 |
| C-C | C=CC[CH]C + N[C]=O | 86.4 |
| C-N | C=CCC(C)[C]=O + amino radical, [NH2] | 98.7 |
| C-H | [CH]=CCC(C)C(N)=O + hydrogen atom, [H] | 111.0 |
| C-H | C=[C]CC(C)C(N)=O + hydrogen atom, [H] | 108.1 |
| C-H | C=C[CH]C(C)C(N)=O + hydrogen atom, [H] | 85.2 |
| C-H | C=CC[C](C)C(N)=O + hydrogen atom, [H] | 91.7 |
| C-H | [CH2]C(CC=C)C(N)=O + hydrogen atom, [H] | 102.1 |
| N-H | C=CCC(C)C([NH])=O + hydrogen atom, [H] | 112.1 |

C=CCC(C)C1CC1:

| bond | radicals formed | bond dissociation enthalpy (kcal/mol) |
| --- | --- | --- |
| C-C | vinyl radical, [CH]=C + [CH2]C(C)C1CC1 | 100.6 |
| C-C | allyl radical, [CH2]C=C + C[CH]C1CC1 | 72.1 |
| C-C | C=CC[CH]C1CC1 + methyl radical, [CH3] | 87.3 |
| C-C | C=CC[CH]C + [CH]1CC1 | 97.9 |
| C-H | [CH]=CCC(C)C1CC1 + hydrogen atom, [H] | 111.1 |
| C-H | C=[C]CC(C)C1CC1 + hydrogen atom, [H] | 107.5 |
| C-H | C=C[CH]C(C)C1CC1 + hydrogen atom, [H] | 86.0 |
| C-H | C=CC[C](C)C1CC1 + hydrogen atom, [H] | 96.0 |
| C-H | [CH2]C(CC=C)C1CC1 + hydrogen atom, [H] | 102.2 |
| C-H | C=CCC(C)[C]1CC1 + hydrogen atom, [H] | 106.4 |
| C-H | C=CCC(C)C1[CH]C1 + hydrogen atom, [H] | 108.7 |